**Bond dissociation enthalpy by substituent (calculated, isolated molecules, 298.15 K, ±0.02 eV)**

{"substituent": "methoxycarbonyl", "molecule": "COC(=O)c1cccc2ccc([N+](=O)[O-])cc12", "product": "COC(=O)c1cc[c]c2ccc([N+](=O)[O-])cc12 + [H]", "bond_dissociation_enthalpy_ev": 4.919}
{"substituent": "formyl", "molecule": "O=Cc1cccc2ccc([N+](=O)[O-])cc12", "product": "O=Cc1cc[c]c2ccc([N+](=O)[O-])cc12 + [H]", "bond_dissociation_enthalpy_ev": 4.920}
{"substituent": "methylsulfonyl", "molecule": "CS(=O)(=O)c1cccc2ccc([N+](=O)[O-])cc12", "product": "CS(=O)(=O)c1cc[c]c2ccc([N+](=O)[O-])cc12 + [H]", "bond_dissociation_enthalpy_ev": 4.927}
{"substituent": "tert-butyl", "molecule": "CC(C)(C)c1cccc2ccc([N+](=O)[O-])cc12", "product": "CC(C)(C)c1cc[c]c2ccc([N+](=O)[O-])cc12 + [H]", "bond_dissociation_enthalpy_ev": 4.928}
{"substituent": "isopropyl", "molecule": "CC(C)c1cccc2ccc([N+](=O)[O-])cc12", "product": "CC(C)c1cc[c]c2ccc([N+](=O)[O-])cc12 + [H]", "bond_dissociation_enthalpy_ev": 4.929}
{"substituent": "ethynyl", "molecule": "C#Cc1cccc2ccc([N+](=O)[O-])cc12", "product": "C#Cc1cc[c]c2ccc([N+](=O)[O-])cc12 + [H]", "bond_dissociation_enthalpy_ev": 4.931}
{"substituent": "dimethylamino", "molecule": "CN(C)c1cccc2ccc([N+](=O)[O-])cc12", "product": "CN(C)c1cc[c]c2ccc([N+](=O)[O-])cc12 + [H]", "bond_dissociation_enthalpy_ev": 4.943}
{"substituent": "acetoxy", "molecule": "CC(=O)Oc1cccc2ccc([N+](=O)[O-])cc12", "product": "CC(=O)Oc1cc[c]c2ccc([N+](=O)[O-])cc12 + [H]", "bond_dissociation_enthalpy_ev": 4.947}
{"substituent": "acetamido", "molecule": "CC(=O)Nc1cccc2ccc([N+](=O)[O-])cc12", "product": "CC(=O)Nc1cc[c]c2ccc([N+](=O)[O-])cc12 + [H]", "bond_dissociation_enthalpy_ev": 4.952}
{"substituent": "methoxy", "molecule": "COc1cccc2ccc([N+](=O)[O-])cc12", "product": "COc1cc[c]c2ccc([N+](=O)[O-])cc12 + [H]", "bond_dissociation_enthalpy_ev": 4.959}
{"substituent": "fluoro", "molecule": "O=[N+]([O-])c1ccc2cccc(F)c2c1", "product": "O=[N+]([O-])c1ccc2[c]ccc(F)c2c1 + [H]", "bond_dissociation_enthalpy_ev": 4.960}
{"substituent": "amino", "molecule": "Nc1cccc2ccc([N+](=O)[O-])cc12", "product": "Nc1cc[c]c2ccc([N+](=O)[O-])cc12 + [H]", "bond_dissociation_enthalpy_ev": 4.961}

{"substituent": "benzyl", "molecule": "CCCCCCc1ccccc1", "product": "[CH2]C + [CH2]CCCc1ccccc1", "bond_dissociation_enthalpy_ev": 3.829}
{"substituent": "aminomethyl", "molecule": "CCCCCCN", "product": "[CH2]C + [CH2]CCCN", "bond_dissociation_enthalpy_ev": 3.830}
{"substituent": "methyl", "molecule": "hexane, CCCCCC", "product": "[CH2]C + [CH2]CCC", "bond_dissociation_enthalpy_ev": 3.830}
{"substituent": "acetamido", "molecule": "CCCCCNC(C)=O", "product": "[CH2]C + [CH2]CCNC(C)=O", "bond_dissociation_enthalpy_ev": 3.831}
{"substituent": "hydroxymethyl", "molecule": "CCCCCCO", "product": "[CH2]C + [CH2]CCCO", "bond_dissociation_enthalpy_ev": 3.839}
{"substituent": "methoxy", "molecule": "CCCCCOC", "product": "[CH2]C + [CH2]CCOC", "bond_dissociation_enthalpy_ev": 3.843}
{"substituent": "fluoro", "molecule": "CCCCCF", "product": "[CH2]C + [CH2]CCF", "bond_dissociation_enthalpy_ev": 3.846}
{"substituent": "methoxycarbonyl", "molecule": "CCCCCC(=O)OC", "product": "[CH2]C + [CH2]CCC(=O)OC", "bond_dissociation_enthalpy_ev": 3.849}
{"substituent": "chloro", "molecule": "CCCCCCl", "product": "[CH2]C + [CH2]CCCl", "bond_dissociation_enthalpy_ev": 3.853}
{"substituent": "trifluoromethyl", "molecule": "CCCCCC(F)(F)F", "product": "[CH2]C + [CH2]CCC(F)(F)F", "bond_dissociation_enthalpy_ev": 3.856}
{"substituent": "methylsulfonyl", "molecule": "CCCCCS(C)(=O)=O", "product": "[CH2]C + [CH2]CCS(C)(=O)=O", "bond_dissociation_enthalpy_ev": 3.861}
{"substituent": "nitrooxy", "molecule": "CCCCCO[N+](=O)[O-]", "product": "[CH2]C + [CH2]CCO[N+](=O)[O-]", "bond_dissociation_enthalpy_ev": 3.863}